Conformers of c1ccc2c(c1)C[C@@H]1CNC[C@H](CCc3ccnnn3)[C@H]21 (computed, gas phase, atoms numbered as in the SMILES, hydrogens last, machine-learned potential, ±0.4 kJ/mol)

| conformer | shape | ΔE (kJ/mol) |
| --- | --- | --- |
| 1 | C11-C12-C13-C14 -175°; C12-C13-C14-C15 176°; C13-C14-C15-C16 107°; C7 on C8 equatorial; C13 on C12 equatorial; C4 on C21 axial | 0.0 |
| 2 | C11-C12-C13-C14 84°; C12-C13-C14-C15 67°; C13-C14-C15-C16 57°; C7 on C8 axial; C13 on C12 axial; C4 on C21 equatorial | 3.4 |
| 3 | C11-C12-C13-C14 79°; C12-C13-C14-C15 66°; C13-C14-C15-C16 76°; C7 on C8 equatorial; C13 on C12 equatorial; C4 on C21 axial | 3.5 |
| 4 | C11-C12-C13-C14 77°; C12-C13-C14-C15 -179°; C13-C14-C15-C16 89°; C7 on C8 equatorial; C13 on C12 equatorial; C4 on C21 axial | 5.3 |
| 5 | C11-C12-C13-C14 58°; C12-C13-C14-C15 -84°; C13-C14-C15-C16 144°; C7 on C8 axial; C13 on C12 axial; C4 on C21 equatorial | 5.5 |